## Enthalpies of isomers of C8H12ClNO2S, calculated (isolated molecules, 298.15 K, machine-learned potential, ±0.2 kcal/mol)

isomer: enthalpy above the lowest of these (kcal/mol)
CS(=O)(=O)[C@@H]1CC[C@@H](C#N)[C@H](Cl)C1: 1.0
CS(=O)(=O)[C@@H]1CC[C@@H](C#N)[C@@H](Cl)C1: 0.6
CS(=O)(=O)[C@@H]1CC[C@H](C#N)[C@H](Cl)C1: 0.4
CS(=O)(=O)[C@@H]1CC[C@H](C#N)[C@@H](Cl)C1: 0.0